Relaxed molecules, calculated positions (Å). Atoms in the order of the SMILES, hydrogens last

**CP(C)[C@@H]1C[C@H]1Cl**

Positions:
C1 1.797 -1.047 0.561
P2 -0.020 -1.034 0.299
C3 -0.075 -1.544 -1.463
C4 -0.263 0.755 0.097
C5 -0.668 1.581 1.305
C6 -1.654 1.298 0.227
Cl7 -2.142 2.607 -0.834
H8 2.324 -0.499 -0.222
H9 2.027 -0.598 1.526
H10 2.153 -2.077 0.573
H11 -1.092 -1.442 -1.841
H12 0.595 -0.947 -2.083
H13 0.210 -2.593 -1.543
H14 0.360 1.267 -0.628
H15 -0.803 1.070 2.247
H16 -0.283 2.587 1.363
H17 -2.467 0.616 0.419

Bonds of each atom but hydrogen, with their lengths:
C1: P2 1.836, H8 1.091, H9 1.089, H10 1.090
P2: C1 1.836, C3 1.835, C4 1.817
C3: P2 1.835, H11 1.090, H12 1.091, H13 1.090
C4: P2 1.817, C5 1.518, C6 1.499, H14 1.084
C5: C4 1.518, C6 1.488, H15 1.080, H16 1.079
C6: C4 1.499, C5 1.488, Cl7 1.754, H17 1.078
Cl7: C6 1.754

**N#CCC(=S)CO**

Positions:
N1 -1.077 1.902 -1.438
C2 -0.132 1.367 -1.043
C3 1.012 0.630 -0.504
C4 0.624 -0.783 -0.115
S5 1.522 -2.057 -0.532
C6 -0.658 -0.922 0.678
O7 -0.925 0.200 1.493
H8 1.350 1.153 0.393
H9 1.822 0.608 -1.228
H10 -1.468 -1.104 -0.034
H11 -0.574 -1.798 1.317
H12 -1.496 0.805 1.015

Bonds of each atom but hydrogen, with their lengths:
N1: C2 1.156
C2: N1 1.156, C3 1.464
C3: C2 1.464, C4 1.516, H8 1.092, H9 1.087
C4: C3 1.516, S5 1.613, C6 1.514
S5: C4 1.613
C6: C4 1.514, O7 1.412, H10 1.094, H11 1.088
O7: C6 1.412, H12 0.959

Double bond: C4=S5
Triple bond: N1#C2

**C/C=C/C(=O)CCC(=O)O**

Positions:
C1 3.479 1.214 0.208
C2 2.019 0.922 0.118
C3 1.481 0.031 -0.721
C4 0.038 -0.265 -0.816
O5 -0.365 -1.088 -1.617
C6 -0.934 0.480 0.081
C7 -2.339 -0.066 -0.054
C8 -2.441 -1.458 0.503
O9 -1.648 -1.970 1.251
O10 -3.566 -2.078 0.100
H11 3.676 2.264 -0.006
H12 3.845 1.021 1.216
H13 4.048 0.603 -0.490
H14 1.372 1.476 0.788
H15 2.101 -0.539 -1.401
H16 -0.909 1.538 -0.189
H17 -0.595 0.401 1.114
H18 -2.664 -0.088 -1.092
H19 -3.047 0.554 0.499
H20 -3.555 -2.951 0.511

Bonds of each atom but hydrogen, with their lengths:
C1: C2 1.492, H11 1.090, H12 1.090, H13 1.088
C2: C1 1.492, C3 1.337, H14 1.084
C3: C2 1.337, C4 1.476, H15 1.082
C4: C3 1.476, O5 1.217, C6 1.518
O5: C4 1.217
C6: C4 1.518, C7 1.513, H16 1.092, H17 1.090
C7: C6 1.513, C8 1.503, H18 1.088, H19 1.092
C8: C7 1.503, O9 1.204, O10 1.346
O9: C8 1.204
O10: C8 1.346, H20 0.965

Double bonds: C2=C3, C4=O5, C8=O9